Electron affinities of radicals (computed, gas phase, 298.15 K, ±0.5 kcal/mol)

| radical | anion | electron affinity (kcal/mol) |
| --- | --- | --- |
| CN(C)NC(=S)N[NH] | CN(C)NC(=S)N[NH-] | 31.3 |
| CN(C)[N]C(=S)NN | CN(C)[N-]C(=S)NN | 52.3 |
| CN(C)[N]C(=S)Nc1ccncc1 | CN(C)[N-]C(=S)Nc1ccncc1 | 63.0 |
| CN(C)NC(=S)[N]c1ccncc1 | CN(C)NC(=S)[N-]c1ccncc1 | 75.3 |